Enthalpies of isomers of C8H19FN4O2, computed (gas phase, 298.15 K, ±0.2 kcal/mol)

isomer	enthalpy above the lowest of these (kcal/mol)
CN[C@]1(NCF)CCN[C@@H](NO)[C@H]1CO	0.6
CN[C@]1(NCF)CCN[C@H](NO)[C@@H]1CO	1.8
CN[C@]1(NCF)CCN[C@@H](NO)[C@@H]1CO	1.0
CN[C@]1(NCF)CCN[C@H](NO)[C@H]1CO	0.0